Computed acidities of CC(=O)NC=CO[Si](C)(C)C (gas phase, 298.15 K, ±0.5 kcal/mol)

ion formed: atom; deprotonation enthalpy (kcal/mol)
- CC(=O)[N-]C=CO[Si](C)(C)C: N; 354.3
- [CH2-]C(=O)NC=CO[Si](C)(C)C: C; 369.2